# Reaction energies, computed (gas phase, 298.15 K, ±0.6 kcal/mol)

reaction	heat of reaction (kcal/mol)	ΔG (kcal/mol)	log10 K
NCCC=C[N+](=O)[O-] + C -> C=C[N+](=O)[O-] + CCCN	6.6	4.7	-3.4
NCCC=C[N+](=O)[O-] + O -> NCCCC(O)[N+](=O)[O-]	-19.6	-6.7	4.9
NCCC=C[N+](=O)[O-] + C -> CCC=C[N+](=O)[O-] + CN	4.8	3.0	-2.2
NCCC=C[N+](=O)[O-] + C=CC=C -> NCCC1CC=CCC1[N+](=O)[O-]	-42.0	-27.0	19.8
CSCc1ncsn1 + OO -> CS(=O)Cc1ncsn1 + O	-51.5	-49.9	36.6
CSCc1ncsn1 + ClCl -> CSCc1nsc(Cl)n1 + Cl	-26.5	-25.9	19.0
CSCc1ncsn1 + O[N+](=O)[O-] -> CSCc1nsc([N+](=O)[O-])n1 + O	-20.7	-19.4	14.2
CC(C)c1cscc1O + ClCl -> CC(CCl)c1cscc1O + Cl	-29.5	-28.8	21.1
CC(C)c1cscc1O + ClCl -> CC(C)c1csc(Cl)c1O + Cl	-27.2	-26.8	19.6
CC(C)c1cscc1O + O[N+](=O)[O-] -> CC(C)c1c(O)csc1[N+](=O)[O-] + O	-25.2	-23.9	17.5
CC(C)c1cscc1O + ClCl -> CC(C)(Cl)c1cscc1O + Cl	-33.7	-32.1	23.6
N#CC(CN)CS + C -> CCS + N#CCCN	2.7	0.7	-0.5
N#CC(CN)CS + ClCl -> N#CC(Cl)(CN)CS + Cl	-28.1	-26.9	19.7
N#CC(CN)CS + O -> NCC(CS)C(N)=O	-20.3	-7.9	5.8
N#CC(CN)CS + ClCl -> N#CC(CN)C(S)Cl + Cl	-27.9	-27.0	19.8
C=CC(C(N)=O)S(C)=O + ClCl -> C=CC(C(N)=O)S(=O)CCl + Cl	-22.8	-22.3	16.3
C=CC(C(N)=O)S(C)=O + BrBr -> CS(=O)C(C(N)=O)C(Br)CBr	-25.3	-13.2	9.7
C=CC(C(N)=O)S(C)=O + Cl -> CC(Cl)C(C(N)=O)S(C)=O	-14.5	-3.4	2.5
C=CC(C(N)=O)S(C)=O + C -> C=CC(C)S(C)=O + NC=O	10.3	7.4	-5.4
OCCC(=S)Br -> O=CCC(=S)Br + [H][H]	19.9	10.8	-7.9
OCCC(=S)Br + ClCl -> OCC(Cl)C(=S)Br + Cl	-27.1	-26.2	19.2
OCCC(=S)Br -> C=CC(=S)Br + O	6.4	-4.4	3.3
OCCC(=S)Br + C -> CC(=S)Br + CCO	2.3	0.1	-0.0
CS(=O)C=CCl + Cl -> CS(=O)CC(Cl)Cl	-13.2	-2.6	1.9
CS(=O)C=CCl + O -> CS(=O)CC(O)Cl	-15.9	-3.8	2.8
CS(=O)C=CCl + BrBr -> CS(=O)C(Br)C(Cl)Br	-22.9	-11.5	8.4
CS(=O)C=CCl + C=CC=C -> CS(=O)C1CC=CCC1Cl	-43.4	-28.5	20.9
N=C(S)CCN + ClCl -> N=C(S)C(Cl)CN + Cl	-29.0	-28.4	20.8
N=C(S)CCN + C -> CC(=N)S + CCN	3.5	0.7	-0.5
N=C(S)CCN + [H][H] -> NCCC(N)S	-18.7	-10.3	7.5
N=C(S)CCN + C -> CCC(=N)S + CN	5.8	3.2	-2.3